Tautomers, computed (isolated molecules, 298.15 K, ±0.5 kcal/mol)

tautomer A	tautomer B	ΔH (A to B) (kcal/mol)	ΔG (A to B) (kcal/mol)	B at equilibrium (%)
C=C(O)c1cocc1C(=O)O	CC(=O)c1cocc1C(=O)O	-11.9	-12.3	>99